**Calculated acidities of CN1CC1CO (gas phase, 298.15 K, machine-learned potential, ±0.4 kcal/mol)**

ion formed: atom; deprotonation enthalpy (kcal/mol)
CN1CC1C[O-]: O; 377.7